## Calculated bond lengths and angles of O=C([C@H]1CO1)[C@H]1CO1 (isolated molecules, atoms numbered as in the SMILES, hydrogens last)

bond	length (Å)
O1=C2	1.209
C2-C3	1.502
C3-C4	1.471
C4-O5	1.416
C2-C6	1.495
C6-C7	1.470
C7-O8	1.420
O5-C3	1.422
O8-C6	1.428
C3-H9	1.082
C4-H10	1.082
C4-H11	1.082
C6-H12	1.082
C7-H13	1.081
C7-H14	1.083

angle	value (degrees)
O1-C2-C3	122.1
O1-C2-C6	120.4
C3-C2-C6	117.5
C2-C3-C4	117.3
C2-C3-O5	114.9
C4-C3-O5	58.6
C3-C4-O5	58.9
C4-O5-C3	62.5
C2-C6-C7	119.7
C2-C6-O8	117.1
C7-C6-O8	58.7
C6-C7-O8	59.2
C7-O8-C6	62.1